## Computed geometry of CNc1cc(NN)c(CC(=O)c2cccc3c2OC3)cc1Cl, C16H16ClN3O2 (isolated molecules, Å, at the energy minimum)

Rotational constants (GHz): 0.368, 0.182, 0.138

38
CNc1cc(NN)c(CC(=O)c2cccc3c2OC3)cc1Cl C16H16ClN3O2
C -1.490 3.856 -3.243
N -0.496 2.813 -3.141
C -0.688 1.746 -2.292
C -1.635 1.788 -1.265
C -1.792 0.725 -0.377
N -2.780 0.747 0.610
N -3.362 2.010 0.873
C -0.997 -0.429 -0.512
C -1.163 -1.606 0.423
C -0.563 -1.258 1.768
O -1.235 -0.726 2.638
C 0.880 -1.512 1.986
C 1.519 -1.056 3.161
C 2.864 -1.268 3.426
C 3.697 -1.966 2.528
C 3.080 -2.413 1.389
C 1.735 -2.192 1.141
O 1.674 -2.844 -0.076
C 3.124 -3.142 0.067
C -0.061 -0.472 -1.539
C 0.094 0.589 -2.410
Cl 1.268 0.481 -3.689
H -2.492 3.466 -3.449
H -1.534 4.434 -2.321
H -1.202 4.529 -4.046
H -0.011 2.580 -3.990
H -2.267 2.652 -1.137
H -2.513 0.243 1.447
H -4.322 1.852 1.141
H -2.889 2.456 1.652
H -2.220 -1.830 0.577
H -0.670 -2.478 -0.002
H 0.907 -0.518 3.872
H 3.282 -0.888 4.347
H 4.743 -2.125 2.747
H 3.679 -2.672 -0.739
H 3.282 -4.216 0.097
H 0.554 -1.353 -1.664